Calculated electron affinities of radicals (gas phase, 298.15 K, ±0.03 eV):

radical	anion	electron affinity (eV)
CC1c2c(cccc2[Si](C)(C)CO[C](C#N)P(C)C)CC1C(F)F	CC1c2c(cccc2[Si](C)(C)CO[C-](C#N)P(C)C)CC1C(F)F	1.994